# Isomers, computed (gas phase, 298.15 K)

## C20H18ClNS2 (±0.3 kcal/mol)

isomer                                                       relative enthalpy (kcal/mol)
C#C[C@@]1(C)C[C@@](S)(C=C)[C@@H](/N=C(/Cl)c2ccsc2)c2ccccc21  6.4
C#C[C@@]1(C)C[C@@](S)(C=C)[C@H](/N=C(/Cl)c2ccsc2)c2ccccc21   5.1
C#C[C@@]1(C)C[C@@](S)(C=C)[C@@H](/N=C(\Cl)c2ccsc2)c2ccccc21  0.3
C#C[C@@]1(C)C[C@@](S)(C=C)[C@H](/N=C(\Cl)c2ccsc2)c2ccccc21   0.0

## C4H3ClFN3O (±0.5 kcal/mol)

isomer                 relative enthalpy (kcal/mol)
O/N=C/c1c(F)n[nH]c1Cl  39.7
O=C(CF)c1nc(Cl)n[nH]1  0.0

## C12H23NO (±0.2 kcal/mol)

isomer                          relative enthalpy (kcal/mol)
O[C@@H](C1CCCCC1)[C@H]1CCCNC1   1.1
O[C@@H](C1CCCCC1)[C@@H]1CCCNC1  0.0

## C12H13NO3 (±0.3 kcal/mol)

isomer                                        relative enthalpy (kcal/mol)
COc1ccc(/C=C\[C@@H]2C[C@@H]2[N+](=O)[O-])cc1  2.2
COc1ccc(/C=C\[C@@H]2C[C@H]2[N+](=O)[O-])cc1   0.8
COc1ccc(/C=C/[C@@H]2C[C@@H]2[N+](=O)[O-])cc1  0.8
COc1ccc(/C=C/[C@@H]2C[C@H]2[N+](=O)[O-])cc1   0.0

## C6H10OS (±0.4 kcal/mol)

isomer                   relative enthalpy (kcal/mol)
C=C[C@@H]1C[C@@H](S)CO1  9.0
C=C[C@@H]1CO[C@H](S)C1   7.4
C=CCSCC(C)=O             0.0

## C18H18N4O (±1 kcal/mol)

isomer                                        relative enthalpy (kcal/mol)
Cc1ccc(/C=C/c2cccnn2)nc1CCCc1cnoc1            54.3
COc1cccc(NCc2nncc3cnc4c(c23)CCC4)c1           21.6
O=C(c1nnn[nH]1)[C@@H](CCCc1ccccc1)c1ccccc1    17.8
N[C@@H](/N=C/c1ccc(COc2ccccc2)cc1)c1ncc[nH]1  7.3
CO[C@@H]1CCc2c(CNc3ccc4ncccc4c3)ncnc21        0.0